# Bond strengths of C#CCOC(=O)c1cccc(C=O)c1, computed (gas phase, 298.15 K, ±0.6 kcal/mol)

{"bond": "C-H", "radicals_formed": "[C]#CCOC(=O)c1cccc(C=O)c1 + [H] (hydrogen atom)", "bond_dissociation_enthalpy_kcal_per_mol": 133.9}
{"bond": "C-C", "radicals_formed": "[C]#C + [CH2]OC(=O)c1cccc(C=O)c1", "bond_dissociation_enthalpy_kcal_per_mol": 121.0}
{"bond": "C-H", "radicals_formed": "C#CCOC(=O)c1[c]c(C=O)ccc1 + [H] (hydrogen atom)", "bond_dissociation_enthalpy_kcal_per_mol": 114.7}
{"bond": "C-H", "radicals_formed": "C#CCOC(=O)c1[c]ccc(C=O)c1 + [H] (hydrogen atom)", "bond_dissociation_enthalpy_kcal_per_mol": 114.2}
{"bond": "C-H", "radicals_formed": "C#CCOC(=O)c1cc[c]c(C=O)c1 + [H] (hydrogen atom)", "bond_dissociation_enthalpy_kcal_per_mol": 113.9}
{"bond": "C-H", "radicals_formed": "C#CCOC(=O)c1c[c]cc(C=O)c1 + [H] (hydrogen atom)", "bond_dissociation_enthalpy_kcal_per_mol": 113.2}
{"bond": "C-C", "radicals_formed": "C#CCO[C]=O + O=Cc1c[c]ccc1", "bond_dissociation_enthalpy_kcal_per_mol": 108.1}
{"bond": "C-O", "radicals_formed": "C#CC[O] + O=[C]c1cccc(C=O)c1", "bond_dissociation_enthalpy_kcal_per_mol": 101.0}
{"bond": "C-C", "radicals_formed": "C#CCOC(=O)c1c[c]ccc1 + [CH]=O (formyl radical)", "bond_dissociation_enthalpy_kcal_per_mol": 98.9}
{"bond": "C-H", "radicals_formed": "C#CCOC(=O)c1cccc([C]=O)c1 + [H] (hydrogen atom)", "bond_dissociation_enthalpy_kcal_per_mol": 91.3}
{"bond": "C-H", "radicals_formed": "C#C[CH]OC(=O)c1cccc(C=O)c1 + [H] (hydrogen atom)", "bond_dissociation_enthalpy_kcal_per_mol": 87.5}
{"bond": "C-O", "radicals_formed": "C#C[CH2] + [O]C(=O)c1cccc(C=O)c1", "bond_dissociation_enthalpy_kcal_per_mol": 75.4}